**Calculated enthalpies of isomers of C7H11F5N2O (isolated molecules, 298.15 K, ±1 kJ/mol)**

| isomer | relative enthalpy (kJ/mol) |
| --- | --- |
| CN[C@@]1(C)OCN(C(F)(F)F)[C@@H]1C(F)F | 0.0 |
| CN[C@@]1(C)OCN(C(F)(F)F)[C@H]1C(F)F | 5.2 |